Calculated reaction energies (isolated molecules, 298.15 K, ±0.02 eV)

reaction	heat of reaction (eV)
O=CCC(Br)C(Br)CC1CC1 ⇌ O=CCC=CCC1CC1 + bromine, BrBr	1.280
O=CCC=CCC1(Cl)CC1 + hydrogen chloride, Cl ⇌ O=CCC=CCC1CC1 + chlorine, ClCl	1.325
formaldehyde, C=O + CCC=CCC1CC1 ⇌ O=CCC=CCC1CC1 + methane, C	-0.443
CCCCC=CCC=O ⇌ O=CCC=CCC1CC1 + hydrogen, [H][H]	1.567
CN=CCC=CCC1CC1 + water, O ⇌ O=CCC=CCC1CC1 + methylamine, CN	0.214
O=CCCCCC1CC1 ⇌ O=CCC=CCC1CC1 + hydrogen, [H][H]	1.252
OC(O)CC=CCC1CC1 ⇌ O=CCC=CCC1CC1 + water, O	0.356
O=CCCC(O)CC1CC1 ⇌ O=CCC=CCC1CC1 + water, O	0.540
O=CCCC(Cl)CC=O ⇌ O=CCC=CCC=O + hydrogen chloride, Cl	0.688
O=CCCC(O)CC=O ⇌ O=CCC=CCC=O + water, O	0.564
C=CCC=O + propanal, CCC=O ⇌ O=CCC=CCC=O + methane, C	-0.184
O=CCCCCC=O ⇌ O=CCC=CCC=O + hydrogen, [H][H]	1.281
O=CCC1CC=CCC1CC=O ⇌ O=CCC=CCC=O + 1,3-butadiene, C=CC=C	1.716
N#CC(O)CC=CCC=O ⇌ O=CCC=CCC=O + hydrogen cyanide, C#N	0.720
formaldehyde, C=O + CCC=CCC=O ⇌ O=CCC=CCC=O + methane, C	-0.445
O=CCC=CCC(O)O ⇌ O=CCC=CCC=O + water, O	0.436
ON=CCC=CCS + water, O ⇌ O=CCC=CCS + hydroxylamine, NO	0.548
C=CCC=O + CCS ⇌ O=CCC=CCS + methane, C	-0.240
N#CC(O)CC=CCS ⇌ O=CCC=CCS + hydrogen cyanide, C#N	0.586
O=CCC(Br)C(Br)CS ⇌ O=CCC=CCS + bromine, BrBr	1.246
O=CCCC(Br)CS ⇌ O=CCC=CCS + hydrogen bromide, Br	0.757
O=C(O)CC=CCS + water, O ⇌ O=CCC=CCS + hydrogen peroxide, OO	3.844
O=CCC1CC=CCC1CS ⇌ O=CCC=CCS + 1,3-butadiene, C=CC=C	1.687
OCCC=CCS ⇌ O=CCC=CCS + hydrogen, [H][H]	0.782
O=CC(Cl)C=CC[N+](=O)[O-] + hydrogen chloride, Cl ⇌ O=CCC=CC[N+](=O)[O-] + chlorine, ClCl	1.137
O=[N+]([O-])CC=CCC(O)O ⇌ O=CCC=CC[N+](=O)[O-] + water, O	0.377
NCC=CCC=O + 2 water, O ⇌ O=CCC=CC[N+](=O)[O-] + 3 hydrogen, [H][H]	4.499
O=CCCC(Cl)C[N+](=O)[O-] ⇌ O=CCC=CC[N+](=O)[O-] + hydrogen chloride, Cl	0.654
O=CCC(Br)C(Br)C[N+](=O)[O-] ⇌ O=CCC=CC[N+](=O)[O-] + bromine, BrBr	1.169
O=C(O)CC=CC[N+](=O)[O-] + water, O ⇌ O=CCC=CC[N+](=O)[O-] + hydrogen peroxide, OO	3.841
O=CCC=CC(Cl)[N+](=O)[O-] + hydrogen chloride, Cl ⇌ O=CCC=CC[N+](=O)[O-] + chlorine, ClCl	1.061
C=CC[N+](=O)[O-] + propanal, CCC=O ⇌ O=CCC=CC[N+](=O)[O-] + methane, C	-0.174
O=NOCC(Br)CCBr ⇌ O=NOCC=CCBr + hydrogen bromide, Br	0.804
O=NOCC(Br)C(Br)CBr ⇌ O=NOCC=CCBr + bromine, BrBr	1.254
O=NOCC1CC=CCC1CBr ⇌ O=NOCC=CCBr + 1,3-butadiene, C=CC=C	1.781
O=NOCC(Cl)CCBr ⇌ O=NOCC=CCBr + hydrogen chloride, Cl	0.669
O=NOCCC(Cl)CBr ⇌ O=NOCC=CCBr + hydrogen chloride, Cl	0.707
O=NOCCC(Br)CBr ⇌ O=NOCC=CCBr + hydrogen bromide, Br	0.800
O=NOCCC(O)CBr ⇌ O=NOCC=CCBr + water, O	0.576
O=NOCC(O)CCBr ⇌ O=NOCC=CCBr + water, O	0.555
O=NOC(Cl)C=CCF + hydrogen chloride, Cl ⇌ O=NOCC=CCF + chlorine, ClCl	1.293
C=CCF + CCON=O ⇌ O=NOCC=CCF + methane, C	-0.159
O=NOCC(Cl)CCF ⇌ O=NOCC=CCF + hydrogen chloride, Cl	0.730
O=NOCC(Br)C(Br)CF ⇌ O=NOCC=CCF + bromine, BrBr	1.169
O=NOCCC(O)CF ⇌ O=NOCC=CCF + water, O	0.519
OCC=CCF + O=NO ⇌ O=NOCC=CCF + water, O	-0.235
O=NOCC1CC=CCC1CF ⇌ O=NOCC=CCF + 1,3-butadiene, C=CC=C	1.764
O=NOCC(O)CCF ⇌ O=NOCC=CCF + water, O	0.563